## Geometry and vibrations, calculated (gas phase, Å, at the energy minimum)

### NCC=C=CCF, C5H8FN

15
C5H8FN
C 0.772 -0.855 -1.799
H 1.334 -0.454 -2.644
H -0.596 0.954 3.242
H -0.261 2.200 1.036
H -1.189 -1.047 -1.295
C -0.850 0.479 2.296
C -0.143 1.129 1.152
H 2.378 -0.382 -0.324
C 0.601 0.453 0.312
H -0.860 0.322 -2.089
H 0.979 -1.926 -1.780
H -0.620 -0.583 2.343
N -0.642 -0.665 -2.056
F -2.227 0.614 2.136
C 1.323 -0.239 -0.530

Frequencies (harmonic, cm-1): 49, 75, 135, 172, 216, 284, 366, 431, 536, 663, 724, 847, 877, 910, 923, 980, 1036, 1094, 1132, 1164, 1186, 1263, 1294, 1365, 1394, 1403, 1467, 1493, 1516, 1670, 2026, 3042, 3064, 3079, 3125, 3144, 3161, 3502, 3582
Zero-point energy: 77.7 kcal/mol
Entropy at 298.15 K (vibrations below 60 cm^-1 counted as 60): 374.9 J/(mol K)
Rotational constants (GHz): 5.073, 1.238, 1.062

### NCC=C=CC[SiH3], C5H11NSi

18
C5H11NSi
H -0.938 2.462 1.526
C -0.653 1.858 0.670
H -0.219 -2.069 -1.258
H -1.127 0.413 -1.606
C -1.297 2.201 -0.657
C 0.686 -1.512 1.273
Si 0.774 -2.560 -0.281
N -0.916 1.385 -1.795
H 2.129 0.119 0.838
H 0.494 -3.979 0.020
C 1.072 -0.088 0.974
H -0.329 -1.554 1.670
H 0.088 1.428 -1.924
H -2.381 2.145 -0.540
H -1.074 3.244 -0.890
C 0.218 0.895 0.832
H 1.351 -1.934 2.029
H 2.120 -2.452 -0.881

Frequencies (harmonic, cm-1): 40, 67, 111, 139, 160, 220, 260, 310, 377, 497, 533, 620, 658, 687, 779, 828, 870, 883, 919, 924, 947, 964, 966, 1001, 1119, 1160, 1166, 1184, 1196, 1300, 1367, 1394, 1446, 1462, 1493, 1669, 2020, 2245, 2248, 2250, 3038, 3043, 3074, 3100, 3132, 3138, 3494, 3573
Zero-point energy: 91.6 kcal/mol
Entropy at 298.15 K (vibrations below 60 cm^-1 counted as 60): 404.0 J/(mol K)
Rotational constants (GHz): 3.625, 1.030, 0.852

### NCC=C=CCc1ccc(N)cc1, C11H14N2

27
C11H14N2
C -0.300 1.465 1.752
H 2.810 0.503 0.831
H -0.900 1.645 2.635
H -1.542 0.211 -3.595
C 1.780 0.825 0.740
H 0.546 -1.563 0.784
C 1.222 1.025 -0.515
N 1.595 0.893 3.160
N 0.356 -2.548 0.627
C -0.196 -2.714 -0.718
H 0.586 -2.484 -1.440
C -1.246 0.254 -2.552
H 1.823 0.841 -1.396
H -2.291 -2.026 -0.409
H -0.460 -3.764 -0.846
H 0.932 0.704 3.892
C -0.098 1.447 -0.665
C -1.360 -0.811 -1.801
H 2.362 0.241 3.189
C 1.021 1.039 1.893
C -0.846 1.662 0.489
H 0.037 1.942 -2.739
C -1.392 -1.835 -0.987
H -0.335 -2.817 1.317
H -1.515 2.310 -2.020
C -0.709 1.573 -2.032
H -1.877 1.982 0.404

Frequencies (harmonic, cm-1): 31, 43, 57, 85, 121, 161, 221, 241, 275, 300, 314, 378, 399, 416, 426, 464, 518, 544, 636, 652, 652, 715, 738, 774, 830, 836, 849, 872, 881, 910, 935, 951, 958, 970, 1030, 1035, 1093, 1098, 1133, 1143, 1181, 1195, 1198, 1236, 1283, 1304, 1338, 1341, 1357, 1367, 1392, 1453, 1471, 1489, 1495, 1561, 1633, 1658, 1663, 1675, 2020, 3029, 3054, 3068, 3105, 3134, 3146, 3165, 3166, 3181, 3183, 3475, 3562, 3564, 3666
Zero-point energy: 143.7 kcal/mol
Entropy at 298.15 K (vibrations below 60 cm^-1 counted as 60): 474.2 J/(mol K)
Rotational constants (GHz): 1.035, 0.663, 0.482

### NCC=C=CCc1ccco1, C9H11NO

22
C9H11NO
H -2.192 1.240 -1.434
C -1.722 0.424 0.463
H 1.836 -0.318 0.764
C -2.768 -1.033 1.720
H 2.005 -1.703 -0.043
H -2.106 -0.275 3.644
C -1.420 0.739 1.747
C -2.107 -0.213 2.570
C -1.306 0.984 -0.850
O -2.546 -0.661 0.428
H -0.748 1.900 -0.667
H -0.792 1.552 2.068
C 3.102 -0.184 -0.820
H 2.557 0.867 -2.713
H 3.674 0.660 -0.430
C -0.447 0.010 -1.624
H -0.934 -0.872 -2.023
C 0.841 0.172 -1.785
H 3.826 -0.838 -1.309
N 2.520 -0.902 0.299
H -3.409 -1.882 1.861
C 2.136 0.336 -1.865

Frequencies (harmonic, cm-1): 13, 40, 62, 109, 124, 183, 236, 291, 310, 362, 388, 544, 610, 639, 664, 676, 744, 776, 813, 844, 876, 882, 899, 906, 921, 938, 953, 1018, 1036, 1104, 1118, 1160, 1172, 1183, 1192, 1244, 1277, 1300, 1330, 1368, 1394, 1422, 1458, 1474, 1493, 1553, 1643, 1670, 2026, 3037, 3046, 3074, 3117, 3141, 3158, 3256, 3268, 3293, 3493, 3571
Zero-point energy: 114.2 kcal/mol
Entropy at 298.15 K (vibrations below 60 cm^-1 counted as 60): 438.7 J/(mol K)
Rotational constants (GHz): 2.042, 0.590, 0.512

### NCC=C=COC(F)(F)F, C5H6F3NO

16
C5H6F3NO
H 0.072 1.701 -2.081
H -1.247 2.086 0.497
C 0.791 0.118 0.583
C 1.090 0.946 -0.384
H 2.101 0.951 -0.780
C -0.301 -2.456 0.210
F -0.790 -3.673 0.354
O -0.041 -1.978 1.443
F 0.785 -2.526 -0.555
F -1.203 -1.719 -0.444
H 0.562 -0.432 2.604
H -1.640 0.955 -0.592
H 0.502 2.917 -0.910
N -1.249 1.883 -0.494
C 0.104 1.906 -1.010
C 0.464 -0.681 1.560

Frequencies (harmonic, cm-1): 40, 59, 80, 113, 149, 242, 260, 311, 360, 408, 452, 549, 603, 626, 659, 739, 774, 839, 860, 869, 923, 933, 1062, 1144, 1186, 1196, 1210, 1229, 1302, 1337, 1378, 1395, 1460, 1486, 1672, 2036, 3041, 3078, 3136, 3237, 3502, 3584
Zero-point energy: 70.8 kcal/mol
Entropy at 298.15 K (vibrations below 60 cm^-1 counted as 60): 420.7 J/(mol K)
Rotational constants (GHz): 2.547, 0.781, 0.739

### Nc1ccc(C=C=CCC(F)(F)F)cc1, C11H10F3N

25
C11H10F3N
C -2.597 -0.384 2.011
F 2.570 -1.673 -3.535
C 1.767 0.750 -2.204
F 4.115 -2.072 -2.085
C 2.947 -1.445 -2.270
H -1.219 2.698 1.709
C -2.356 0.970 2.245
C 0.364 1.753 -0.232
H 1.403 0.815 -3.223
C 1.068 1.268 -1.228
C 3.068 0.029 -1.979
C -0.646 1.003 0.526
H -2.927 1.492 3.001
F 2.049 -2.041 -1.478
H -3.830 -0.668 3.598
C -0.890 -0.355 0.298
H 3.851 0.413 -2.632
N -3.604 -1.060 2.700
H 3.393 0.132 -0.946
H -2.025 -2.087 0.832
H -3.474 -2.056 2.755
H 0.528 2.786 0.058
C -1.849 -1.037 1.025
H -0.315 -0.880 -0.454
C -1.392 1.648 1.511

Frequencies (harmonic, cm-1): 23, 33, 37, 76, 97, 145, 194, 258, 278, 286, 347, 365, 377, 398, 416, 433, 508, 529, 542, 582, 595, 620, 647, 653, 725, 773, 792, 829, 844, 857, 860, 900, 922, 954, 978, 1020, 1032, 1091, 1130, 1144, 1147, 1181, 1197, 1223, 1277, 1299, 1308, 1313, 1343, 1358, 1386, 1448, 1477, 1488, 1560, 1631, 1656, 1673, 2016, 3073, 3136, 3145, 3153, 3168, 3171, 3184, 3188, 3570, 3674
Zero-point energy: 118.3 kcal/mol
Entropy at 298.15 K (vibrations below 60 cm^-1 counted as 60): 493.5 J/(mol K)
Rotational constants (GHz): 1.303, 0.240, 0.213